Conformers (computed, gas phase, atoms numbered as in the SMILES, hydrogens last, machine-learned potential, ±0.4 kJ/mol)

**CO[C@@H](c1onnc1S(=O)(=O)NC(C)=O)[C@H](C)[C@@H](NO)B(O)O**

| conformer | shape | energy above the lowest (kJ/mol) |
| --- | --- | --- |
| 1 | C1-O2-C3-C4 74°; O2-C3-C4-O5 -147°; N7-C8-S9-O10 120°; C8-S9-N12-C13 63°; S9-N12-C13-C14 172°; hydrogen bond N19-H···O2 2.08 Å | 0.0 |
| 2 | C1-O2-C3-C4 63°; O2-C3-C4-O5 63°; N7-C8-S9-O10 -2°; C8-S9-N12-C13 -59°; S9-N12-C13-C14 -176° | 0.9 |
| 3 | C1-O2-C3-C4 73°; O2-C3-C4-O5 77°; N7-C8-S9-O10 176°; C8-S9-N12-C13 57°; S9-N12-C13-C14 -176°; hydrogen bond O20-H···O22 2.02 Å | 18.8 |
| 4 | C1-O2-C3-C4 76°; O2-C3-C4-O5 51°; N7-C8-S9-O10 135°; C8-S9-N12-C13 60°; S9-N12-C13-C14 171°; hydrogen bond O20-H···O2 2.00 Å; hydrogen bond O22-H···O10 1.91 Å | 22.2 |
| 5 | C1-O2-C3-C4 74°; O2-C3-C4-O5 -128°; N7-C8-S9-O10 -131°; C8-S9-N12-C13 -55°; S9-N12-C13-C14 -179° | 22.8 |

**CO[C@@H](c1onnc1S(=O)(=O)NC(C)=O)[C@H](C)[C@H](NO)B(O)O**

| conformer | shape | energy above the lowest (kJ/mol) |
| --- | --- | --- |
| 1 | C1-O2-C3-C4 82°; O2-C3-C4-O5 65°; N7-C8-S9-O10 49°; C8-S9-N12-C13 83°; S9-N12-C13-C14 4°; hydrogen bond O22-H···O20 1.99 Å | 0.0 |
| 2 | C1-O2-C3-C4 71°; O2-C3-C4-O5 30°; N7-C8-S9-O10 54°; C8-S9-N12-C13 83°; S9-N12-C13-C14 7° | 2.3 |
| 3 | C1-O2-C3-C4 72°; O2-C3-C4-O5 51°; N7-C8-S9-O10 5°; C8-S9-N12-C13 58°; S9-N12-C13-C14 175°; hydrogen bond O20-H···O11 2.06 Å; hydrogen bond O23-H···O20 1.89 Å | 2.5 |
| 4 | C1-O2-C3-C4 72°; O2-C3-C4-O5 26°; N7-C8-S9-O10 -63°; C8-S9-N12-C13 72°; S9-N12-C13-C14 2° | 7.8 |
| 5 | C1-O2-C3-C4 71°; O2-C3-C4-O5 56°; N7-C8-S9-O10 169°; C8-S9-N12-C13 54°; S9-N12-C13-C14 -177°; hydrogen bond N19-H···O10 2.19 Å | 8.2 |

**CO[C@@]1(B(O)O)[C@@H](B(O)O)NCCC[C@@H]2COCS[C@@H]21**

| conformer | shape | energy above the lowest (kJ/mol) |
| --- | --- | --- |
| 1 | C1-O2-C3-B4 58°; O2-C3-B4-O5 -129°; C3-B4-O5-H24 -178°; C3-B4-O6-H25 179°; C3-C7-B8-O9 155°; C14 on C15 axial; C3 on C20 equatorial; hydrogen bond O10-H···O2 1.85 Å | 0.0 |
| 2 | C1-O2-C3-B4 66°; O2-C3-B4-O5 34°; C3-B4-O5-H24 -2°; C3-B4-O6-H25 -178°; C3-C7-B8-O9 123°; hydrogen bond O9-H···N11 2.00 Å; hydrogen bond N11-H···O2 2.00 Å | 0.9 |
| 3 | C1-O2-C3-B4 79°; O2-C3-B4-O5 130°; C3-B4-O5-H24 -178°; C3-B4-O6-H25 180°; C3-C7-B8-O9 44°; hydrogen bond O9-H···O2 1.92 Å | 22.2 |
| 4 | C1-O2-C3-B4 -59°; O2-C3-B4-O5 -50°; C3-B4-O5-H24 -179°; C3-B4-O6-H25 178°; C3-C7-B8-O9 70° | 33.5 |

**CO[C@@]1(B(O)O)[C@@H](B(O)O)NCCC[C@@H]2COCS[C@H]21**

| conformer | shape | energy above the lowest (kJ/mol) |
| --- | --- | --- |
| 1 | C1-O2-C3-B4 -74°; O2-C3-B4-O5 7°; C3-B4-O5-H24 -178°; C3-B4-O6-H25 171°; C3-C7-B8-O9 -61°; hydrogen bond O9-H···O6 2.02 Å; hydrogen bond N11-H···O10 2.20 Å | 0.0 |
| 2 | C1-O2-C3-B4 -36°; O2-C3-B4-O5 -96°; C3-B4-O5-H24 176°; C3-B4-O6-H25 -177°; C3-C7-B8-O9 6°; C14 on C15 equatorial; C3 on C20 equatorial | 18.0 |
| 3 | C1-O2-C3-B4 -69°; O2-C3-B4-O5 1°; C3-B4-O5-H24 -173°; C3-B4-O6-H25 178°; C3-C7-B8-O9 -39°; C14 on C15 equatorial; C3 on C20 equatorial; hydrogen bond N11-H···O10 2.10 Å | 22.2 |

**CO[C@@]1(B(O)O)[C@@H](B(O)O)NCCC[C@H]2COCS[C@H]21**

| conformer | shape | energy above the lowest (kJ/mol) |
| --- | --- | --- |
| 1 | C1-O2-C3-B4 -154°; O2-C3-B4-O5 175°; C3-B4-O5-H24 -180°; C3-B4-O6-H25 8°; C3-C7-B8-O9 -48°; C14 on C15 axial; C3 on C20 equatorial; hydrogen bond O6-H···O2 2.02 Å; hydrogen bond O10-H···N11 2.09 Å | 0.0 |
| 2 | C1-O2-C3-B4 60°; O2-C3-B4-O5 56°; C3-B4-O5-H24 -178°; C3-B4-O6-H25 180°; C3-C7-B8-O9 144°; C14 on C15 axial; C3 on C20 equatorial; hydrogen bond O10-H···O2 1.88 Å | 25.0 |
| 3 | C1-O2-C3-B4 -64°; O2-C3-B4-O5 3°; C3-B4-O5-H24 -177°; C3-B4-O6-H25 -11°; C3-C7-B8-O9 139°; hydrogen bond O9-H···N11 2.02 Å; hydrogen bond N11-H···O2 2.25 Å | 37.1 |
| 4 | C1-O2-C3-B4 -72°; O2-C3-B4-O5 -166°; C3-B4-O5-H24 -6°; C3-B4-O6-H25 -176°; C3-C7-B8-O9 134°; C14 on C15 equatorial; C3 on C20 axial; hydrogen bond N11-H···O9 2.22 Å | 64.0 |
| 5 | C1-O2-C3-B4 -72°; O2-C3-B4-O5 11°; C3-B4-O5-H24 -174°; C3-B4-O6-H25 -179°; C3-C7-B8-O9 -45°; C14 on C15 equatorial; C3 on C20 axial; hydrogen bond N11-H···O10 2.20 Å | 66.0 |

**CO[C@@]1(B(O)O)[C@H](B(O)O)NCCC[C@@H]2COCS[C@@H]21**

| conformer | shape | energy above the lowest (kJ/mol) |
| --- | --- | --- |
| 1 | C1-O2-C3-B4 61°; O2-C3-B4-O5 34°; C3-B4-O5-H24 1°; C3-B4-O6-H25 -2°; C3-C7-B8-O9 -104° | 0.0 |
| 2 | C1-O2-C3-B4 165°; O2-C3-B4-O5 -30°; C3-B4-O5-H24 2°; C3-B4-O6-H25 -174°; C3-C7-B8-O9 -146°; hydrogen bond O5-H···O2 2.13 Å; hydrogen bond O10-H···O2 1.95 Å | 5.6 |
| 3 | C1-O2-C3-B4 169°; O2-C3-B4-O5 -30°; C3-B4-O5-H24 -2°; C3-B4-O6-H25 -178°; C3-C7-B8-O9 106°; hydrogen bond O5-H···O2 2.15 Å | 9.9 |
| 4 | C1-O2-C3-B4 32°; O2-C3-B4-O5 67°; C3-B4-O5-H24 -178°; C3-B4-O6-H25 178°; C3-C7-B8-O9 51°; C14 on C15 axial; C3 on C20 equatorial; hydrogen bond O9-H···O2 1.89 Å; hydrogen bond N11-H···O10 2.21 Å | 14.1 |